Vibrations (computed, gas phase, harmonic)

c1ccc2c(CN[C@H]3C[C@@H]4CCCCCC[C@@H]4O3)nccc2c1, C20H26N2O

Vibrational wavenumbers, cm⁻¹: 18, 20, 27, 53, 71, 110, 150, 171, 174, 200, 203, 229, 249, 252, 268, 312, 357, 365, 372, 411, 412, 450, 465, 472, 492, 503, 508, 536, 546, 562, 639, 651, 660, 725, 747, 755, 756, 772, 793, 799, 811, 837, 850, 862, 870, 880, 894, 901, 906, 943, 970, 975, 980, 990, 1002, 1003, 1024, 1026, 1031, 1044, 1049, 1056, 1079, 1096, 1114, 1126, 1141, 1148, 1152, 1156, 1165, 1167, 1189, 1206, 1216, 1226, 1245, 1265, 1274, 1281, 1285, 1293, 1298, 1321, 1326, 1333, 1348, 1357, 1364, 1375, 1380, 1386, 1389, 1392, 1397, 1398, 1400, 1411, 1415, 1418, 1456, 1480, 1481, 1485, 1489, 1493, 1497, 1497, 1507, 1513, 1514, 1544, 1614, 1632, 1671, 3012, 3016, 3017, 3020, 3027, 3029, 3029, 3033, 3038, 3050, 3054, 3055, 3062, 3066, 3076, 3078, 3085, 3091, 3108, 3179, 3179, 3190, 3198, 3202, 3212, 3511
Zero-point energy: 11.728 eV
Entropy at 298.15 K (vibrations below 60 cm^-1 counted as 60): 591.4 J/(mol K)
Rotational constants (GHz): 0.683, 0.105, 0.096

c1ccc2c(CNc3c[nH]c4c3NCC4)cccc2c1, C17H17N3

Vibrational wavenumbers, cm⁻¹: 22, 26, 46, 114, 133, 148, 174, 183, 197, 235, 248, 284, 335, 377, 402, 412, 438, 473, 493, 508, 534, 542, 575, 598, 607, 620, 634, 663, 702, 717, 740, 743, 775, 784, 801, 808, 816, 846, 867, 871, 897, 929, 954, 970, 991, 996, 1005, 1023, 1037, 1047, 1061, 1084, 1089, 1098, 1139, 1160, 1176, 1183, 1190, 1198, 1228, 1233, 1259, 1275, 1288, 1299, 1326, 1339, 1349, 1359, 1393, 1404, 1418, 1429, 1456, 1474, 1486, 1495, 1500, 1508, 1518, 1539, 1553, 1588, 1629, 1642, 1655, 1672, 2965, 3015, 3020, 3061, 3090, 3113, 3172, 3174, 3184, 3192, 3198, 3207, 3207, 3262, 3527, 3566, 3696
Zero-point energy: 8.411 eV
Entropy at 298.15 K (vibrations below 60 cm^-1 counted as 60): 527.4 J/(mol K)
Rotational constants (GHz): 0.963, 0.157, 0.152

c1ccc2c(COc3cccc4nn[nH]c34)cccc2c1, C17H13N3O

Vibrational wavenumbers, cm⁻¹: 20, 33, 43, 98, 116, 152, 180, 210, 237, 272, 287, 321, 373, 432, 435, 473, 487, 492, 501, 520, 532, 555, 568, 601, 618, 645, 671, 689, 711, 725, 749, 753, 793, 805, 814, 818, 873, 879, 892, 909, 927, 975, 979, 988, 993, 1003, 1008, 1010, 1039, 1053, 1061, 1078, 1094, 1101, 1164, 1177, 1183, 1189, 1233, 1252, 1260, 1271, 1287, 1293, 1300, 1314, 1378, 1398, 1412, 1414, 1431, 1438, 1465, 1477, 1499, 1507, 1546, 1553, 1630, 1642, 1643, 1672, 1673, 3046, 3110, 3175, 3179, 3182, 3187, 3188, 3201, 3202, 3205, 3210, 3220, 3621
Zero-point energy: 7.254 eV
Entropy at 298.15 K (vibrations below 60 cm^-1 counted as 60): 516.5 J/(mol K)
Rotational constants (GHz): 0.539, 0.270, 0.246

c1ccc2c(CS[C@H]3CC[C@H]4CCCCCN[C@H]43)cccc2c1, C21H27NS

Vibrational wavenumbers, cm⁻¹: 28, 40, 49, 79, 86, 108, 130, 144, 156, 180, 191, 216, 243, 258, 274, 293, 297, 322, 346, 361, 412, 425, 432, 449, 473, 491, 516, 522, 549, 580, 591, 609, 640, 644, 704, 735, 742, 752, 785, 792, 799, 803, 811, 838, 849, 856, 868, 872, 886, 897, 902, 926, 938, 952, 970, 988, 988, 992, 998, 1000, 1015, 1035, 1049, 1059, 1075, 1096, 1097, 1108, 1139, 1148, 1160, 1168, 1177, 1184, 1189, 1196, 1212, 1221, 1235, 1237, 1252, 1263, 1271, 1274, 1285, 1296, 1298, 1300, 1307, 1327, 1337, 1351, 1371, 1378, 1383, 1389, 1401, 1405, 1409, 1412, 1417, 1430, 1469, 1483, 1484, 1487, 1488, 1496, 1498, 1504, 1509, 1511, 1530, 1553, 1627, 1638, 1671, 2988, 2989, 3012, 3016, 3019, 3031, 3039, 3046, 3050, 3052, 3053, 3054, 3055, 3062, 3072, 3098, 3106, 3110, 3117, 3168, 3174, 3178, 3187, 3200, 3201, 3212, 3478
Zero-point energy: 11.955 eV
Entropy at 298.15 K (vibrations below 60 cm^-1 counted as 60): 599.2 J/(mol K)
Rotational constants (GHz): 0.338, 0.225, 0.182

c1ccc2c(CS[C@H]3CC[C@H]4CCCCCN[C@@H]43)cccc2c1, C21H27NS

Vibrational wavenumbers, cm⁻¹: 12, 15, 34, 50, 72, 87, 109, 136, 171, 182, 188, 194, 228, 269, 285, 297, 306, 342, 359, 390, 423, 432, 434, 463, 473, 488, 500, 506, 519, 549, 554, 592, 624, 644, 705, 715, 733, 742, 750, 790, 797, 803, 808, 812, 826, 871, 877, 881, 885, 901, 922, 926, 947, 969, 970, 987, 996, 997, 1010, 1024, 1035, 1037, 1060, 1077, 1090, 1095, 1112, 1124, 1135, 1147, 1160, 1169, 1184, 1186, 1190, 1190, 1204, 1213, 1227, 1235, 1247, 1253, 1272, 1282, 1287, 1294, 1298, 1309, 1329, 1334, 1338, 1346, 1356, 1362, 1382, 1384, 1394, 1398, 1404, 1411, 1424, 1430, 1470, 1484, 1484, 1488, 1493, 1496, 1497, 1509, 1511, 1518, 1524, 1553, 1628, 1639, 1672, 2921, 2970, 3007, 3019, 3033, 3041, 3045, 3046, 3048, 3054, 3060, 3063, 3071, 3076, 3084, 3089, 3097, 3104, 3112, 3166, 3175, 3179, 3187, 3200, 3201, 3212, 3509
Zero-point energy: 11.946 eV
Entropy at 298.15 K (vibrations below 60 cm^-1 counted as 60): 608.9 J/(mol K)
Rotational constants (GHz): 0.401, 0.144, 0.129

c1ccc2c(CS[C@H]3CC[C@@H]4CCCCCN[C@H]43)cccc2c1, C21H27NS

Vibrational wavenumbers, cm⁻¹: 13, 18, 39, 52, 70, 94, 121, 133, 149, 173, 176, 205, 226, 281, 289, 301, 313, 325, 335, 373, 397, 423, 432, 452, 473, 492, 510, 516, 542, 548, 590, 596, 645, 649, 691, 707, 736, 747, 752, 763, 791, 800, 803, 812, 821, 853, 872, 884, 891, 897, 920, 926, 933, 950, 971, 986, 988, 998, 1001, 1013, 1034, 1040, 1059, 1082, 1089, 1095, 1107, 1134, 1138, 1152, 1158, 1165, 1177, 1184, 1187, 1193, 1199, 1234, 1236, 1244, 1246, 1254, 1269, 1274, 1289, 1295, 1298, 1312, 1320, 1323, 1328, 1341, 1356, 1382, 1383, 1392, 1398, 1401, 1411, 1414, 1423, 1430, 1469, 1483, 1485, 1486, 1487, 1497, 1499, 1504, 1510, 1510, 1511, 1553, 1628, 1639, 1672, 2936, 2949, 3007, 3014, 3020, 3035, 3037, 3041, 3050, 3052, 3055, 3056, 3058, 3076, 3078, 3089, 3101, 3106, 3108, 3166, 3174, 3178, 3188, 3200, 3202, 3212, 3524
Zero-point energy: 11.937 eV
Entropy at 298.15 K (vibrations below 60 cm^-1 counted as 60): 610.1 J/(mol K)
Rotational constants (GHz): 0.435, 0.137, 0.123